# Tautomers, computed (gas phase, 298.15 K, ±0.02 eV)

tautomer A: tautomer B | ΔH (A to B) (eV) | ΔG (A to B) (eV)
- COOC(=O)CCC(C)=O: COOC(O)=CC=C(C)O | 1.288 | 1.269
- COOC(=O)CCC(C)=O: C=C(O)CC=C(O)OOC | 1.509 | 1.531
- COOC(=O)CCC(C)=O: COOC(O)=CCC(C)=O | 0.935 | 0.964
- COOC(=O)CCC(C)=O: COOC(=O)CC=C(C)O | 0.415 | 0.457
- N=C(O)COc1ccccc1: NC(=O)COc1ccccc1 | -0.529 | -0.534
- N=C(O)COc1ccccc1: NC(O)=COc1ccccc1 | 0.511 | 0.499
- C=CCOCC=CCC(C)=O: C=CCOCCC=CC(=C)O | 0.392 | 0.415
- C=CCOCC=CCC(C)=O: C=CCOCC=CC=C(C)O | 0.326 | 0.341
- C=CCOCC=CCC(C)=O: C=CCOCC=CCC(=C)O | 0.472 | 0.515
- C=CCOCC=CCC(C)=O: C=CCOCCC=CC(C)=O | -0.071 | -0.082
- CC(=O)OCC(=O)N(C)CCc1ccccc1: C=C(O)OCC(=O)N(C)CCc1ccccc1 | 1.126 | 1.175
- CC(=O)OCC(=O)N(C)CCc1ccccc1: C=C(O)OC=C(O)N(C)CCc1ccccc1 | 2.187 | 2.197
- CC(=O)OCC(=O)N(C)CCc1ccccc1: CC(=O)OC=C(O)N(C)CCc1ccccc1 | 1.056 | 1.031
- CC(=O)COC(=O)C(O)CN: CC(=O)COC(O)C(=O)CN | 0.689 | 0.683
- CC(=O)COC(=O)C(O)CN: CC(=O)COC(O)C(O)C=N | 0.947 | 0.966
- CC(=O)COC(=O)C(O)CN: CC(O)=COC(O)C(=O)CN | 1.054 | 1.015
- CC(=O)COC(=O)C(O)CN: C=C(O)COC(O)C(O)C=N | 1.446 | 1.463
- CC(=O)c1ccc2cc(CO)oc2c1: C=C(O)c1ccc2cc(CO)oc2c1 | 0.545 | 0.557
- CC(C)(C)c1ccc2c(S)c[nH]c2c1: CC(C)(C)c1ccc2c(c1)=NCC=2S | 1.028 | 1.008
- CC(C)(C)c1ccc2c(S)c[nH]c2c1: CC(C)(C)c1ccc2c(c1)NCC2=S | 0.354 | 0.372
- NC(=O)ON=Cc1cccc2ncnnc12: N=C(O)ON=Cc1cccc2ncnnc12 | 0.690 | 0.707
- COC(=O)OCC(N)=O: COC(=O)OC=C(N)O | 1.081 | 1.087
- COC(=O)OCC(N)=O: COC(=O)OCC(=N)O | 0.525 | 0.543
- CC(=O)c1nnc[nH]1: C=C(O)c1nnc[nH]1 | 0.499 | 0.539
- CC(=O)c1nnc[nH]1: C=C(O)c1ncn[nH]1 | 0.271 | 0.311
- CC(=O)c1nnc[nH]1: C=C(O)C1N=CN=N1 | 1.744 | 1.778
- CC(=O)c1nnc[nH]1: C=C(O)c1nc[nH]n1 | 0.299 | 0.344
- CSCNC(=O)c1cccc(Cl)c1: CSCN=C(O)c1cccc(Cl)c1 | 0.482 | 0.488
- O=C(CO)CCCO: O=CC(O)CCCO | 0.152 | 0.192
- O=C(CO)CCCO: OC=C(O)CCCO | 0.524 | 0.569
- O=C(CO)CCCO: OCCC=C(O)CO | 0.416 | 0.439